Calculated isomers (gas phase, 298.15 K)

C16H22ClN3O2 (±0.3 kcal/mol)

isomer	ΔH relative to the lowest isomer listed (kcal/mol)
Cl[C@H]1Cc2nc(C[C@H]3CC[C@@H]4CCO[C@@H]4C3)nnc2CCO1	0.0
Cl[C@H]1Cc2nc(C[C@@H]3CC[C@H]4CCO[C@H]4C3)nnc2CCO1	4.6
Cl[C@H]1Cc2nc(C[C@@H]3CC[C@H]4CCO[C@@H]4C3)nnc2CCO1	4.8
Cl[C@H]1Cc2nc(C[C@H]3CC[C@@H]4CCO[C@H]4C3)nnc2CCO1	5.0

C4H7F3Si (±0.18 kcal/mol)

isomer	ΔH relative to the lowest isomer listed (kcal/mol)
FC(F)(F)[C@H]1C[C@@H]1[SiH3]	0.0
FC(F)(F)[C@H]1C[C@H]1[SiH3]	1.7

C8H17NS (±0.5 kcal/mol)

isomer	ΔH relative to the lowest isomer listed (kcal/mol)
CC(C)[C@H]1CCC[C@@H](S)N1	0.0
CC[C@H]1CCC[C@@H](SC)N1	2.3
CN(C)C(=S)CC(C)(C)C	8.0
CCN1CCC(SC)CC1	9.5
CC(C)C1CCN(S)CC1	10.9
CCC1CCN(SC)CC1	12.2
CSC/C=N/CC(C)(C)C	12.5
CSC/N=C/CC(C)(C)C	14.3
CN(C)CC(=S)C(C)(C)C	25.2
CSC[C@H](CN)C1CCC1	25.6
C=C[C@H](CS)CCN(C)C	31.0
CN(C)CSCC1CCC1	36.1